Bonds broken and formed (computed, isolated molecules, 298.15 K, bond dissociation enthalpies in kcal/mol, machine-learned potential, ±0.7 kcal/mol):

N#Cc1ccc(C[SiH2]Cc2ccccc2)cc1 + Br → N#Cc1ccc(CBr)cc1 + [SiH3]Cc1ccccc1; broken C-Si in N#Cc1ccc(C[SiH2]Cc2ccccc2)cc1 78.2, Br-H in Br 87.2; formed C-Br in N#Cc1ccc(CBr)cc1 57.1, Si-H in [SiH3]Cc1ccccc1 92.2; ΔH 165.4 - 149.3 = 16.1 kcal/mol